**Conformers, calculated (gas phase, atoms numbered as in the SMILES, hydrogens last, from a machine-learned potential, ±0.1 kcal/mol)**

O=C[C@@H]1OCC[C@H]2CCCC[C@@H]21

{"conformer": "1", "shape": "O1-C2-C3-O4 139°; C2 on C3 axial; C8 on C7 equatorial; C11 on C12 equatorial; C6 on C7 equatorial; C3 on C12 equatorial", "relative_energy_kcal_per_mol": 0.00}
{"conformer": "2", "shape": "O1-C2-C3-O4 -143°", "relative_energy_kcal_per_mol": 4.56}
{"conformer": "3", "shape": "O1-C2-C3-O4 -153°", "relative_energy_kcal_per_mol": 4.84}
{"conformer": "4", "shape": "O1-C2-C3-O4 21°", "relative_energy_kcal_per_mol": 6.24}

O=C[C@@H]1OCC[C@H]2CCCC[C@H]21

{"conformer": "1", "shape": "O1-C2-C3-O4 156°; C2 on C3 axial; C8 on C7 equatorial; C11 on C12 axial; C6 on C7 axial; C3 on C12 equatorial", "relative_energy_kcal_per_mol": 0.00}
{"conformer": "2", "shape": "O1-C2-C3-O4 147°", "relative_energy_kcal_per_mol": 4.62}
{"conformer": "3", "shape": "O1-C2-C3-O4 141°", "relative_energy_kcal_per_mol": 5.74}
{"conformer": "4", "shape": "O1-C2-C3-O4 -159°", "relative_energy_kcal_per_mol": 7.17}
{"conformer": "5", "shape": "O1-C2-C3-O4 147°", "relative_energy_kcal_per_mol": 7.40}

O=C[C@@H]1OCNC[C@@H]1OC(=O)[C@@H]1CCCOC1

{"conformer": "1", "shape": "O1-C2-C3-O4 -142°; C7-C8-O9-C10 150°; C8-O9-C10-O11 -1°; O9-C10-C12-C13 -77°; C2 on C3 equatorial; O9 on C8 axial; C10 on C12 equatorial", "relative_energy_kcal_per_mol": 0.00}
{"conformer": "2", "shape": "O1-C2-C3-O4 -179°; C7-C8-O9-C10 77°; C8-O9-C10-O11 1°; O9-C10-C12-C13 -169°; C2 on C3 equatorial; O9 on C8 axial; C10 on C12 equatorial", "relative_energy_kcal_per_mol": 1.91}
{"conformer": "3", "shape": "O1-C2-C3-O4 -180°; C7-C8-O9-C10 79°; C8-O9-C10-O11 1°; O9-C10-C12-C13 -163°; C2 on C3 equatorial; O9 on C8 axial; C10 on C12 equatorial", "relative_energy_kcal_per_mol": 1.93}
{"conformer": "4", "shape": "O1-C2-C3-O4 11°; C7-C8-O9-C10 153°; C8-O9-C10-O11 -4°; O9-C10-C12-C13 -67°; C2 on C3 equatorial; O9 on C8 axial; C10 on C12 equatorial", "relative_energy_kcal_per_mol": 4.41}
{"conformer": "5", "shape": "O1-C2-C3-O4 12°; C7-C8-O9-C10 152°; C8-O9-C10-O11 -4°; O9-C10-C12-C13 61°; C2 on C3 equatorial; O9 on C8 axial; C10 on C12 equatorial", "relative_energy_kcal_per_mol": 5.30}

O=C[C@@H]1OCNC[C@@H]1OC(=O)[C@H]1CCCOC1

{"conformer": "1", "shape": "O1-C2-C3-O4 2°; C7-C8-O9-C10 156°; C8-O9-C10-O11 3°; O9-C10-C12-C13 68°; C2 on C3 axial; O9 on C8 equatorial; C10 on C12 equatorial", "relative_energy_kcal_per_mol": 0.00}
{"conformer": "2", "shape": "O1-C2-C3-O4 124°; C7-C8-O9-C10 78°; C8-O9-C10-O11 3°; O9-C10-C12-C13 66°; C2 on C3 axial; O9 on C8 equatorial; C10 on C12 equatorial", "relative_energy_kcal_per_mol": 0.06}
{"conformer": "3", "shape": "O1-C2-C3-O4 -177°; C7-C8-O9-C10 77°; C8-O9-C10-O11 3°; O9-C10-C12-C13 13°; C2 on C3 equatorial; O9 on C8 axial; C10 on C12 axial", "relative_energy_kcal_per_mol": 0.38}
{"conformer": "4", "shape": "O1-C2-C3-O4 123°; C7-C8-O9-C10 80°; C8-O9-C10-O11 0°; O9-C10-C12-C13 151°; C2 on C3 axial; O9 on C8 equatorial; C10 on C12 equatorial", "relative_energy_kcal_per_mol": 0.54}

O=C[C@@H]1OCNC[C@H]1OC(=O)[C@@H]1CCCOC1

{"conformer": "1", "shape": "O1-C2-C3-O4 -130°; C7-C8-O9-C10 -156°; C8-O9-C10-O11 2°; O9-C10-C12-C13 155°; C2 on C3 equatorial; O9 on C8 equatorial; C10 on C12 axial", "relative_energy_kcal_per_mol": 0.00}
{"conformer": "2", "shape": "O1-C2-C3-O4 149°; C7-C8-O9-C10 -164°; C8-O9-C10-O11 0°; O9-C10-C12-C13 -70°", "relative_energy_kcal_per_mol": 0.92}
{"conformer": "3", "shape": "O1-C2-C3-O4 152°; C7-C8-O9-C10 -170°; C8-O9-C10-O11 1°; O9-C10-C12-C13 151°", "relative_energy_kcal_per_mol": 1.01}
{"conformer": "4", "shape": "O1-C2-C3-O4 108°; C7-C8-O9-C10 -168°; C8-O9-C10-O11 0°; O9-C10-C12-C13 178°", "relative_energy_kcal_per_mol": 1.14}
{"conformer": "5", "shape": "O1-C2-C3-O4 2°; C7-C8-O9-C10 -142°; C8-O9-C10-O11 2°; O9-C10-C12-C13 173°; C2 on C3 equatorial; O9 on C8 equatorial; C10 on C12 axial", "relative_energy_kcal_per_mol": 1.50}

O=C[C@@H]1S[C@@](F)([N+](=O)[O-])O[C@@]1(C(=O)OC(=O)O)C(=O)C(=O)O

{"conformer": "1", "shape": "O1-C2-C3-S4 119°; S4-C5-N7-O8 -85°; O10-C11-C12-O13 174°; C11-C12-O14-C15 -161°; C12-O14-C15-O16 18°", "relative_energy_kcal_per_mol": 0.00}
{"conformer": "2", "shape": "O1-C2-C3-S4 -120°; S4-C5-N7-O8 91°; O10-C11-C12-O13 161°; C11-C12-O14-C15 167°; C12-O14-C15-O16 -28°; hydrogen bond O22-H···O19 2.16 Å", "relative_energy_kcal_per_mol": 0.20}
{"conformer": "3", "shape": "O1-C2-C3-S4 -118°; S4-C5-N7-O8 94°; O10-C11-C12-O13 -21°; C11-C12-O14-C15 160°; C12-O14-C15-O16 -30°", "relative_energy_kcal_per_mol": 0.45}
{"conformer": "4", "shape": "O1-C2-C3-S4 124°; S4-C5-N7-O8 -94°; O10-C11-C12-O13 126°; C11-C12-O14-C15 -177°; C12-O14-C15-O16 176°; hydrogen bond O17-H···O13 1.71 Å; hydrogen bond O22-H···O19 2.10 Å", "relative_energy_kcal_per_mol": 1.53}
{"conformer": "5", "shape": "O1-C2-C3-S4 80°; S4-C5-N7-O8 72°; O10-C11-C12-O13 -33°; C11-C12-O14-C15 171°; C12-O14-C15-O16 -175°; hydrogen bond O17-H···O13 1.72 Å", "relative_energy_kcal_per_mol": 2.01}